Conformers of CCc1ccc(/C(N)=C\c2ncnnc2OC(F)(F)F)o1, computed (gas phase, atoms numbered as in the SMILES, hydrogens last, machine-learned potential, ±0.4 kJ/mol)

{"conformer": "1", "shape": "C1-C2-C3-C4 5°; C5-C6-C7-N8 28°; C6-C7-N8-H29 39°; C7-C9-C10-N11 -145°; N14-C15-O16-C17 3°", "delta_e_kj_per_mol": 0.0}
{"conformer": "2", "shape": "C1-C2-C3-C4 132°; C5-C6-C7-N8 31°; C6-C7-N8-H29 38°; C7-C9-C10-N11 -145°; N14-C15-O16-C17 -9°", "delta_e_kj_per_mol": 0.2}
{"conformer": "3", "shape": "C1-C2-C3-C4 -121°; C5-C6-C7-N8 25°; C6-C7-N8-H29 175°; C7-C9-C10-N11 -144°; N14-C15-O16-C17 3°", "delta_e_kj_per_mol": 0.7}
{"conformer": "4", "shape": "C1-C2-C3-C4 -116°; C5-C6-C7-N8 170°; C6-C7-N8-H29 15°; C7-C9-C10-N11 5°; N14-C15-O16-C17 1°", "delta_e_kj_per_mol": 2.4}
{"conformer": "5", "shape": "C1-C2-C3-C4 111°; C5-C6-C7-N8 142°; C6-C7-N8-H29 -25°; C7-C9-C10-N11 144°; N14-C15-O16-C17 -4°", "delta_e_kj_per_mol": 7.7}